**Enthalpies of homolysis (calculated, gas phase, 298.15 K, machine-learned potential, ±0.02 eV)**

[N-]=[N+]=CN

bond	radicals formed	enthalpy of homolysis (eV)
N-H	[N-]=[N+]=C[NH] + hydrogen atom ([H])	2.866
C-N	[CH]=[N+]=[N-] + amino radical ([NH2])	3.497
C-H	[N-]=[N+]=[C]N + hydrogen atom ([H])	3.549

C=CC1CC(C#N)CO1

bond	radicals formed	enthalpy of homolysis (eV)
C-H	C=C[C]1CC(C#N)CO1 + hydrogen atom ([H])	3.460
C-H	C=CC1C[C](C#N)CO1 + hydrogen atom ([H])	3.889
C-H	C=CC1CC(C#N)[CH]O1 + hydrogen atom ([H])	4.101
C-C	vinyl radical ([CH]=C) + N#CC1C[CH]OC1	4.177
C-H	C=CC1[CH]C(C#N)CO1 + hydrogen atom ([H])	4.344
C-H	C=[C]C1CC(C#N)CO1 + hydrogen atom ([H])	4.729
C-H	[CH]=CC1CC(C#N)CO1 + hydrogen atom ([H])	4.858
C-C	C=CC1C[CH]CO1 + [C]#N	5.105

CC(=O)CC(O)CC(=O)N=[N+]=[N-]

bond	radicals formed	enthalpy of homolysis (eV)
C-N	CC(=O)CC(O)C[C]=O + [N]=[N+]=[N-]	3.414
C-C	[CH2]C(C)=O + [N-]=[N+]=NC(=O)C[CH]O	3.563
C-C	CC(=O)C[CH]O + [CH2]C(=O)N=[N+]=[N-]	3.571
C-C	acetyl radical (C[C]=O) + [CH2]C(O)CC(=O)N=[N+]=[N-]	3.708
C-C	methyl radical ([CH3]) + [N-]=[N+]=NC(=O)CC(O)C[C]=O	3.719
C-C	[CH2]C(O)CC(C)=O + [N-]=[N+]=N[C]=O	3.967
C-H	CC(=O)C[C](O)CC(=O)N=[N+]=[N-] + hydrogen atom ([H])	4.064
C-H	CC(=O)CC(O)[CH]C(=O)N=[N+]=[N-] + hydrogen atom ([H])	4.071
C-H	CC(=O)[CH]C(O)CC(=O)N=[N+]=[N-] + hydrogen atom ([H])	4.110
C-H	[CH2]C(=O)CC(O)CC(=O)N=[N+]=[N-] + hydrogen atom ([H])	4.183
C-O	CC(=O)C[CH]CC(=O)N=[N+]=[N-] + hydroxyl radical ([OH])	4.241
O-H	CC(=O)CC([O])CC(=O)N=[N+]=[N-] + hydrogen atom ([H])	4.693

CC#CC=[N+]=[N-]

bond	radicals formed	enthalpy of homolysis (eV)
C-H	[CH2]C#CC=[N+]=[N-] + hydrogen atom ([H])	3.751
C-H	CC#C[C]=[N+]=[N-] + hydrogen atom ([H])	3.984
C-C	methyl radical ([CH3]) + [C]#CC=[N+]=[N-]	4.804
C-C	[C]#CC + [CH]=[N+]=[N-]	5.335

CN(C)C1CCCC1C=[N+]=[N-]

bond	radicals formed	enthalpy of homolysis (eV)
C-H	CN(C)C1CCC[C]1C=[N+]=[N-] + hydrogen atom ([H])	3.085
C-N	C[N]C + [N-]=[N+]=CC1[CH]CCC1	3.366
C-N	methyl radical ([CH3]) + C[N]C1CCCC1C=[N+]=[N-]	3.388
C-C	CN(C)C1[CH]CCC1 + [CH]=[N+]=[N-]	3.681
C-H	CN(C)[C]1CCCC1C=[N+]=[N-] + hydrogen atom ([H])	3.895
C-H	[CH2]N(C)C1CCCC1C=[N+]=[N-] + hydrogen atom ([H])	4.051
C-H	CN(C)C1CCCC1[C]=[N+]=[N-] + hydrogen atom ([H])	4.145
C-H	CN(C)C1C[CH]CC1C=[N+]=[N-] + hydrogen atom ([H])	4.194
C-H	CN(C)C1CC[CH]C1C=[N+]=[N-] + hydrogen atom ([H])	4.244
C-H	CN(C)C1[CH]CCC1C=[N+]=[N-] + hydrogen atom ([H])	4.254

COCCCC[N+](=O)[O-]

bond	radicals formed	enthalpy of homolysis (eV)
C-N	[CH2]CCCOC + O=[N+][O-]	2.733
C-O	methyl radical ([CH3]) + [O]CCCC[N+](=O)[O-]	3.659
C-O	methoxy radical (C[O]) + [CH2]CCC[N+](=O)[O-]	3.758
C-C	[CH2]OC + [CH2]CC[N+](=O)[O-]	3.806
C-C	[CH2]CCOC + [CH2][N+](=O)[O-]	3.979
C-C	[CH2]COC + [CH2]C[N+](=O)[O-]	4.006
C-H	COCCC[CH][N+](=O)[O-] + hydrogen atom ([H])	4.125
C-H	CO[CH]CCC[N+](=O)[O-] + hydrogen atom ([H])	4.126
C-H	[CH2]OCCCC[N+](=O)[O-] + hydrogen atom ([H])	4.182
C-H	COC[CH]CC[N+](=O)[O-] + hydrogen atom ([H])	4.324
C-H	COCC[CH]C[N+](=O)[O-] + hydrogen atom ([H])	4.326

CC=CCC(=O)OC

bond	radicals formed	enthalpy of homolysis (eV)
C-C	[CH2]C=CC + CO[C]=O	3.404
C-H	CC=C[CH]C(=O)OC + hydrogen atom ([H])	3.495
C-O	CC=CCC([O])=O + methyl radical ([CH3])	3.791
C-H	[CH2]C=CCC(=O)OC + hydrogen atom ([H])	3.793
C-C	[CH]=CC + [CH2]C(=O)OC	4.201
C-H	[CH2]OC(=O)CC=CC + hydrogen atom ([H])	4.311
C-O	CC=CC[C]=O + methoxy radical (C[O])	4.331
C-C	methyl radical ([CH3]) + [CH]=CCC(=O)OC	4.415
C-H	C[C]=CCC(=O)OC + hydrogen atom ([H])	4.697
C-H	CC=[C]CC(=O)OC + hydrogen atom ([H])	4.769